## Proton affinities, calculated (gas phase, 298.15 K, from a machine-learned potential, ±0.5 kcal/mol)

### O=CN1CCC(O)C1

ion formed	atom	proton affinity (kcal/mol)
OC1CCN(C=[OH+])C1	O	216.9

### O=CN1CCCC1

ion formed	atom	proton affinity (kcal/mol)
[OH+]=CN1CCCC1	O	216.6

### O=[N+]([O-])C1CCNC1

ion formed	atom	proton affinity (kcal/mol)
O=[N+]([O-])C1CC[NH2+]C1	N	219.4

### O=[N+]([O-])N1CCC(F)C1

ion formed	atom	proton affinity (kcal/mol)
O=[N+]([O-])[NH+]1CCC(F)C1	N	192.6

### O=[N+]([O-])N1CCC(O)C1

ion formed	atom	proton affinity (kcal/mol)
O=[N+]([O-])[NH+]1CCC(O)C1	N	198.4
O=[N+]([O-])N1CCC([OH2+])C1	O	179.8

### O=[N+]([O-])N1CCC(S)C1

ion formed	atom	proton affinity (kcal/mol)
O=[N+]([O-])[NH+]1CCC(S)C1	N	196.2
O=[N+]([O-])N1CCC([SH2+])C1	S	183.0

### O=[N+]([O-])N1CCCC1

ion formed	atom	proton affinity (kcal/mol)
O=[N+]([O-])[NH+]1CCCC1	N	196.5

### OC1CCN(Br)C1

ion formed	atom	proton affinity (kcal/mol)
OC1CC[NH+](Br)C1	N	217.1
[OH2+]C1CCN(Br)C1	O	191.3

### OC1CCN(O)C1

ion formed	atom	proton affinity (kcal/mol)
OC1CC[NH+](O)C1	N	220.9
ON1CCC([OH2+])C1	O	200.8
OC1CCN([OH2+])C1	O	200.6

### OC1CCN(S)C1

ion formed	atom	proton affinity (kcal/mol)
OC1CC[NH+](S)C1	N	217.6
OC1CCN([SH2+])C1	S	196.8

### OC1CCNC1

ion formed	atom	proton affinity (kcal/mol)
OC1CC[NH2+]C1	N	227.7

### OCC1CCN(Br)C1

ion formed	atom	proton affinity (kcal/mol)
OCC1CC[NH+](Br)C1	N	224.4